**Conformers of O=C(O)/C=C/C=N/Oc1ccccc1, computed (isolated molecules, atoms numbered as in the SMILES, hydrogens last, from a machine-learned potential, ±0.1 kcal/mol)**

conformer: shape, relative energy (kcal/mol)
1: O1-C2-O3-H15 0°; O1-C2-C4-C5 0°; C4-C5-C6-N7 180°; C6-N7-O8-C9 -180°; N7-O8-C9-C10 0°, 0.00
2: O1-C2-O3-H15 0°; O1-C2-C4-C5 -180°; C4-C5-C6-N7 180°; C6-N7-O8-C9 -180°; N7-O8-C9-C10 1°, 0.22
3: O1-C2-O3-H15 0°; O1-C2-C4-C5 0°; C4-C5-C6-N7 0°; C6-N7-O8-C9 -180°; N7-O8-C9-C10 -180°, 2.78